Enthalpies of homolysis (calculated, gas phase, 298.15 K, some bonds left out, ±2 kJ/mol)

**CS(=O)C=NCS(C)=O**

bond: radicals formed, enthalpy of homolysis (kJ/mol)
C-S: methyl radical ([CH3]) + CS(=O)CN=C[S]=O, 218.5
C-S: C[S]=O + [CH]=NCS(C)=O, 221.8
C-S: [CH2]N=CS(C)=O + C[S]=O, 178.5
C-S: CS(=O)C=NC[S]=O + methyl radical ([CH3]), 237.9
C-H: [CH2]S(=O)C=NCS(C)=O + hydrogen atom ([H]), 421.9
C-H: CS(=O)[C]=NCS(C)=O + hydrogen atom ([H]), 398.5
C-H: CS(=O)[CH]N=CS(C)=O + hydrogen atom ([H]), 378.9
C-H: [CH2]S(=O)CN=CS(C)=O + hydrogen atom ([H]), 427.8

**CS(=O)CN=CO**

C-S: methyl radical ([CH3]) + O=[S]CN=CO, 247.5
C-S: C[S]=O + [CH2]N=CO, 202.1
C-N: [CH2]S(C)=O + [N]=CO, 363.7
C-O: [CH]=NCS(C)=O + hydroxyl radical ([OH]), 473.6
C-H: [CH2]S(=O)CN=CO + hydrogen atom ([H]), 428.4
C-H: CS(=O)[CH]N=CO + hydrogen atom ([H]), 369.0
C-H: CS(=O)CN=[C]O + hydrogen atom ([H]), 444.0
O-H: CS(=O)CN=C[O] + hydrogen atom ([H]), 420.9

**CSC=NCC(C)(C)C**

C-S: methyl radical ([CH3]) + CC(C)(C)CN=C[S], 320.0
C-S: C[S] + [CH]=NCC(C)(C)C, 324.4
C-N: CSC=[N] + [CH2]C(C)(C)C, 325.9
C-C: [CH2]N=CSC + tert-butyl radical (C[C](C)C), 315.8
C-C: CSC=NC[C](C)C + methyl radical ([CH3]), 369.9
C-H: [CH2]SC=NCC(C)(C)C + hydrogen atom ([H]), 398.2
C-H: CS[C]=NCC(C)(C)C + hydrogen atom ([H]), 400.0
C-H: CSC=N[CH]C(C)(C)C + hydrogen atom ([H]), 362.4
C-H: [CH2]C(C)(C)CN=CSC + hydrogen atom ([H]), 428.7

**CSC=NCCC#N**

C-S: methyl radical ([CH3]) + N#CCCN=C[S], 323.4
C-S: C[S] + [CH]=NCCC#N, 329.0
C-N: CSC=[N] + [CH2]CC#N, 325.5
C-C: [CH2]N=CSC + [CH2]C#N, 297.6
C-C: [CH2]CN=CSC + [C]#N, 509.5
C-H: [CH2]SC=NCCC#N + hydrogen atom ([H]), 399.7
C-H: CS[C]=NCCC#N + hydrogen atom ([H]), 404.9
C-H: CSC=N[CH]CC#N + hydrogen atom ([H]), 364.2
C-H: CSC=NC[CH]C#N + hydrogen atom ([H]), 394.6